Calculated positions (Å), molecules relaxed and distorted. Atoms in the order of the SMILES, hydrogens last

## CC(C)(C)CC(=O)/N=C\S

2.856 eV higher:
atom	x (Å)	y (Å)	z (Å)
C1	-0.587	1.714	-1.902
C2	0.171	0.719	-1.024
C3	1.426	1.397	-0.477
C4	0.554	-0.495	-1.870
C5	-0.771	0.314	0.111
C6	-0.278	-0.683	1.123
O7	0.833	-1.173	1.146
N8	-1.365	-0.742	1.812
C9	-0.974	-1.868	2.973
S10	0.526	-2.735	3.190
H11	-0.875	2.599	-1.333
H12	0.039	2.037	-2.736
H13	-1.492	1.265	-2.313
H14	2.008	0.715	0.138
H15	2.053	1.739	-1.302
H16	1.162	2.269	0.124
H17	1.165	-0.179	-2.717
H18	1.121	-1.219	-1.289
H19	-0.337	-0.987	-2.265
H20	-1.700	-0.098	-0.293
H21	-1.081	1.194	0.683
H22	-1.735	-2.114	3.704
H23	0.047	-3.409	4.249

Relaxed:
atom	x (Å)	y (Å)	z (Å)
C1	-0.587	1.714	-1.902
C2	0.171	0.719	-1.024
C3	1.426	1.397	-0.477
C4	0.554	-0.495	-1.870
C5	-0.771	0.314	0.111
C6	-0.278	-0.683	1.123
O7	0.833	-1.173	1.146
N8	-1.274	-1.002	2.080
C9	-0.974	-1.868	2.973
S10	0.526	-2.735	3.190
H11	-0.875	2.599	-1.333
H12	0.039	2.037	-2.736
H13	-1.492	1.265	-2.313
H14	2.008	0.715	0.138
H15	2.053	1.739	-1.302
H16	1.162	2.269	0.124
H17	1.165	-0.179	-2.717
H18	1.121	-1.219	-1.289
H19	-0.337	-0.987	-2.265
H20	-1.700	-0.098	-0.293
H21	-1.081	1.194	0.683
H22	-1.735	-2.114	3.704
H23	0.047	-3.409	4.249

## O=CCNC(=O)C[SiH3]

Relaxed:
atom	x (Å)	y (Å)	z (Å)
O1	0.509	0.994	3.197
C2	0.277	-0.190	3.127
C3	0.184	-0.939	1.832
N4	0.401	-0.051	0.729
C5	0.378	-0.512	-0.546
O6	0.186	-1.693	-0.793
C7	0.554	0.521	-1.624
Si8	-1.059	0.766	-2.563
H9	0.118	-0.793	4.035
H10	0.914	-1.754	1.846
H11	-0.796	-1.421	1.777
H12	0.577	0.915	0.946
H13	1.301	0.151	-2.326
H14	0.898	1.475	-1.225
H15	-1.440	-0.471	-3.262
H16	-2.120	1.145	-1.608
H17	-0.881	1.855	-3.543

4.263 eV higher:
atom	x (Å)	y (Å)	z (Å)
O1	0.481	1.119	3.129
C2	0.260	-0.163	2.962
C3	0.116	-0.868	1.929
N4	0.483	-0.043	0.654
C5	0.343	-0.478	-0.506
O6	0.287	-1.716	-0.774
C7	0.540	0.437	-1.507
Si8	-1.112	0.716	-2.597
H9	0.151	-0.888	3.998
H10	1.024	-1.790	1.902
H11	-0.721	-1.441	1.889
H12	0.581	1.018	0.920
H13	1.437	0.135	-2.268
H14	0.975	1.461	-1.237
H15	-1.440	-0.437	-3.328
H16	-2.051	1.153	-1.648
H17	-0.877	1.924	-3.528

## O=C=C(C=O)C[C@H]1CO1

1.235 eV higher:
atom	x (Å)	y (Å)	z (Å)
O1	-0.707	2.433	1.370
C2	-0.317	1.365	1.184
C3	0.102	0.106	1.066
C4	-0.447	-0.842	2.026
O5	-0.182	-2.027	2.014
C6	1.062	-0.332	-0.006
C7	0.458	0.060	-1.238
C8	-0.806	0.091	-1.765
O9	-0.047	1.288	-1.525
H10	-1.133	-0.422	2.779
H11	1.161	-1.413	0.095
H12	2.048	0.103	0.156
H13	1.318	-0.185	-2.183
H14	-1.094	-0.060	-2.796
H15	-1.561	-0.123	-1.018

Relaxed:
atom	x (Å)	y (Å)	z (Å)
O1	-0.707	2.433	1.370
C2	-0.317	1.365	1.184
C3	0.102	0.106	1.066
C4	-0.447	-0.842	2.026
O5	-0.182	-2.027	2.014
C6	1.062	-0.332	-0.006
C7	0.602	0.019	-1.396
C8	-0.806	0.091	-1.765
O9	-0.047	1.288	-1.525
H10	-1.133	-0.422	2.779
H11	1.161	-1.413	0.095
H12	2.048	0.103	0.156
H13	1.318	-0.185	-2.183
H14	-1.094	-0.060	-2.796
H15	-1.561	-0.123	-1.018

## Nc1ccc([C@H]2COC(=O)[C@@H]2[C@H]2CO2)cc1

Relaxed:
atom	x (Å)	y (Å)	z (Å)
N1	-1.489	-4.281	-0.125
C2	-0.849	-3.047	-0.029
C3	-0.453	-2.360	-1.180
C4	0.126	-1.103	-1.086
C5	0.327	-0.487	0.149
C6	0.957	0.874	0.261
C7	2.408	0.915	-0.228
O8	2.672	2.278	-0.590
C9	1.510	2.930	-0.826
O10	1.468	4.068	-1.189
C11	0.335	1.996	-0.569
C12	-0.820	2.742	0.043
C13	-1.849	2.078	0.836
O14	-0.823	2.860	1.465
C15	-0.066	-1.181	1.291
C16	-0.646	-2.441	1.210
H17	-1.275	-4.801	-0.959
H18	-1.413	-4.857	0.697
H19	-0.608	-2.813	-2.151
H20	0.421	-0.601	-1.999
H21	0.933	1.193	1.304
H22	3.124	0.628	0.536
H23	2.548	0.287	-1.109
H24	0.022	1.624	-1.550
H25	-1.072	3.660	-0.474
H26	-2.840	2.509	0.885
H27	-1.780	1.012	1.011
H28	0.079	-0.727	2.263
H29	-0.949	-2.955	2.113

0.573 eV higher:
atom	x (Å)	y (Å)	z (Å)
N1	-1.480	-4.284	-0.118
C2	-0.870	-3.051	0.002
C3	-0.415	-2.335	-1.189
C4	0.115	-1.101	-1.108
C5	0.309	-0.486	0.152
C6	0.940	0.892	0.227
C7	2.376	0.922	-0.230
O8	2.654	2.306	-0.591
C9	1.503	2.965	-0.815
O10	1.440	4.059	-1.209
C11	0.285	2.006	-0.588
C12	-0.832	2.718	0.085
C13	-1.832	2.058	0.846
O14	-0.832	2.844	1.449
C15	-0.055	-1.152	1.277
C16	-0.642	-2.459	1.238
H17	-1.298	-4.812	-0.970
H18	-1.391	-4.873	0.679
H19	-0.622	-2.817	-2.170
H20	0.425	-0.606	-1.982
H21	0.932	1.187	1.303
H22	3.125	0.603	0.554
H23	2.552	0.309	-1.067
H24	0.020	1.624	-1.570
H25	-1.075	3.667	-0.484
H26	-2.845	2.484	0.856
H27	-1.764	1.018	1.040
H28	0.074	-0.732	2.274
H29	-0.953	-2.939	2.124